Computed conformers of CC(=O)N[C@H]1C[C@H](CO)C(=O)O1 (isolated molecules, atoms numbered as in the SMILES, hydrogens last, from a machine-learned potential, ±0.004 eV)

conformer: shape | ΔE (eV)
1: C1-C2-N4-C5 -171°; C2-N4-C5-C6 -52°; C6-C7-C8-O9 -60°; C7-C8-O9-H23 -78° | 0.000
2: C1-C2-N4-C5 171°; C2-N4-C5-C6 78°; C6-C7-C8-O9 179°; C7-C8-O9-H23 56°; hydrogen bond O9-H···O11 2.14 Å | 0.025
3: C1-C2-N4-C5 -172°; C2-N4-C5-C6 -54°; C6-C7-C8-O9 -52°; C7-C8-O9-H23 -155° | 0.055
4: C1-C2-N4-C5 -13°; C2-N4-C5-C6 174°; C6-C7-C8-O9 -60°; C7-C8-O9-H23 -77° | 0.076
5: C1-C2-N4-C5 170°; C2-N4-C5-C6 78°; C6-C7-C8-O9 -51°; C7-C8-O9-H23 -155° | 0.102